Enthalpies of isomers of C13H19OP, calculated (isolated molecules, 298.15 K, ±0.2 kcal/mol)

isomer: enthalpy above the lowest of these (kcal/mol)
- C=C[C@@H](C[C@H](C=C)P(C)C)c1ccco1: 0.0
- C=C[C@H](C[C@H](C=C)P(C)C)c1ccco1: 0.8